Electron affinities of radicals, computed (gas phase, 298.15 K, ±0.5 kcal/mol)

radical	anion	electron affinity (kcal/mol)
[CH2]C(=O)NC1COOC1	[CH2-]C(=O)NC1COOC1	43.8
CC(=O)[N]C1COOC1	CC(=O)[N-]C1COOC1	71.8